Calculated conformers (isolated molecules, atoms numbered as in the SMILES, hydrogens last, ±0.4 kJ/mol)

COCC(=O)C(=O)COC(F)(F)F:

conformer  shape                                                                                    ΔE (kJ/mol)
1          C1-O2-C3-C4 -77°; O2-C3-C4-O5 3°; C3-C4-C6-O7 -2°; C4-C6-C8-O9 -179°; C6-C8-O9-C10 -97°  0.00
2          C1-O2-C3-C4 77°; O2-C3-C4-O5 -3°; C3-C4-C6-O7 4°; C4-C6-C8-O9 -179°; C6-C8-O9-C10 -96°   0.17
3          C1-O2-C3-C4 77°; O2-C3-C4-O5 -3°; C3-C4-C6-O7 2°; C4-C6-C8-O9 -180°; C6-C8-O9-C10 -178°  0.18

C[S@@](=O)CC[C@@H](Cl)[C@@H]1CO1:

conformer  shape                                                                     ΔE (kJ/mol)
1          C1-S2-C4-C5 -175°; S2-C4-C5-C6 -67°; C4-C5-C6-Cl7 179°; C5-C6-C8-C9 148°  0.00
2          C1-S2-C4-C5 -174°; S2-C4-C5-C6 180°; C4-C5-C6-Cl7 178°; C5-C6-C8-C9 152°  1.84
3          C1-S2-C4-C5 -67°; S2-C4-C5-C6 -169°; C4-C5-C6-Cl7 65°; C5-C6-C8-C9 144°   4.08
4          C1-S2-C4-C5 -75°; S2-C4-C5-C6 -80°; C4-C5-C6-Cl7 175°; C5-C6-C8-C9 148°   4.20
5          C1-S2-C4-C5 -172°; S2-C4-C5-C6 178°; C4-C5-C6-Cl7 -62°; C5-C6-C8-C9 137°  4.44

O=S(=O)(Nc1ccccn1)c1ccncn1:

conformer  shape                                                     ΔE (kJ/mol)
1          O1-S2-N4-C5 54°; S2-N4-C5-C6 -42°; O1-S2-C11-C12 15°      0.00
2          O1-S2-N4-C5 -175°; S2-N4-C5-C6 -45°; O1-S2-C11-C12 -116°  0.12
3          O1-S2-N4-C5 -48°; S2-N4-C5-C6 43°; O1-S2-C11-C12 -124°    2.65
4          O1-S2-N4-C5 -177°; S2-N4-C5-C6 -47°; O1-S2-C11-C12 -7°    2.77
5          O1-S2-N4-C5 157°; S2-N4-C5-C6 17°; O1-S2-C11-C12 -5°      3.61

C[S@@](=O)[C@H](N)C(=O)NC[SiH3]:

conformer  shape                                                                                                                                                        ΔE (kJ/mol)
1          C1-S2-C4-N5 67°; S2-C4-N5-H15 -131°; S2-C4-C6-O7 128°; C4-C6-N8-C9 177°; C6-N8-C9-Si10 -93°; hydrogen bond N5-H···O7 2.10 Å; hydrogen bond N8-H···O3 1.92 Å  0.00
2          C1-S2-C4-N5 68°; S2-C4-N5-H15 -132°; S2-C4-C6-O7 129°; C4-C6-N8-C9 177°; C6-N8-C9-Si10 90°; hydrogen bond N5-H···O7 2.10 Å; hydrogen bond N8-H···O3 1.92 Å   1.41
3          C1-S2-C4-N5 73°; S2-C4-N5-H15 -93°; S2-C4-C6-O7 112°; C4-C6-N8-C9 175°; C6-N8-C9-Si10 -94°; hydrogen bond N8-H···O3 2.10 Å                                   8.91
4          C1-S2-C4-N5 -154°; S2-C4-N5-H15 59°; S2-C4-C6-O7 -39°; C4-C6-N8-C9 177°; C6-N8-C9-Si10 -93°                                                                  10.92

O=C(CC(=O)[N+](=O)[O-])Oc1ccccc1:

conformer  shape                                                                                      ΔE (kJ/mol)
1          O1-C2-C3-C4 156°; C2-C3-C4-O5 124°; C3-C4-N6-O7 -5°; O1-C2-O9-C10 -7°; C2-O9-C10-C11 115°  0.00
2          O1-C2-C3-C4 -28°; C2-C3-C4-O5 125°; C3-C4-N6-O7 171°; O1-C2-O9-C10 4°; C2-O9-C10-C11 67°   0.46
3          O1-C2-C3-C4 161°; C2-C3-C4-O5 122°; C3-C4-N6-O7 -8°; O1-C2-O9-C10 -6°; C2-O9-C10-C11 76°   0.83
4          O1-C2-C3-C4 -19°; C2-C3-C4-O5 119°; C3-C4-N6-O7 -13°; O1-C2-O9-C10 0°; C2-O9-C10-C11 105°  1.93

COC(=O)n1cnc(S(=O)(=O)Nc2cccc(S)c2)c1:

conformer  shape                                                                                          ΔE (kJ/mol)
1          C1-O2-C3-O4 0°; O2-C3-N5-C6 -179°; N7-C8-S9-O10 172°; C8-S9-N12-C13 54°; S9-N12-C13-C14 -117°  0.00
2          C1-O2-C3-O4 0°; O2-C3-N5-C6 180°; N7-C8-S9-O10 -55°; C8-S9-N12-C13 55°; S9-N12-C13-C14 68°     1.33
3          C1-O2-C3-O4 0°; O2-C3-N5-C6 0°; N7-C8-S9-O10 -55°; C8-S9-N12-C13 54°; S9-N12-C13-C14 -118°     1.35
4          C1-O2-C3-O4 0°; O2-C3-N5-C6 180°; N7-C8-S9-O10 -172°; C8-S9-N12-C13 -53°; S9-N12-C13-C14 117°  1.46
5          C1-O2-C3-O4 0°; O2-C3-N5-C6 1°; N7-C8-S9-O10 173°; C8-S9-N12-C13 53°; S9-N12-C13-C14 -121°     3.04